**Computed tautomers (gas phase, 298.15 K, machine-learned potential, ±0.5 kcal/mol)**

| tautomer A | tautomer B | ΔH (A to B) (kcal/mol) | ΔG (A to B) (kcal/mol) |
| --- | --- | --- | --- |
| CON1CCC(C(=O)O)C=C1O | CON1CCC(C(=O)O)CC1=O | -17.0 | -17.4 |
| CON1CCC(=C(O)O)CC1=O | CON1CCC(C(=O)O)CC1=O | -24.6 | -24.0 |
| CON1CCC(=C(O)O)C=C1O | CON1CCC(C(=O)O)CC1=O | -37.8 | -37.7 |
| CON1CCC(C(C)(C)C)C=C1O | CON1CCC(C(C)(C)C)CC1=O | -17.7 | -18.0 |
| CON1CCC(C(F)(F)F)C=C1O | CON1CCC(C(F)(F)F)CC1=O | -17.4 | -17.8 |
| CON1CCC(C(N)=O)C=C1O | CON1CCC(C(N)=O)CC1=O | -16.7 | -16.7 |
| CON1CCC(=C(N)O)CC1=O | CON1CCC(C(N)=O)CC1=O | -23.4 | -23.0 |
| CON1CCC(C(=N)O)C=C1O | CON1CCC(C(N)=O)CC1=O | -28.3 | -28.6 |
| CON1CCC(C(=N)O)CC1=O | CON1CCC(C(N)=O)CC1=O | -12.1 | -12.2 |
| CON1CCC(C2CC2)C=C1O | CON1CCC(C2CC2)CC1=O | -18.6 | -18.8 |
| CON1CCC(=CO)CC1=O | CON1CCC(C=O)CC1=O | -7.3 | -7.4 |
| CON1CCC(C=O)C=C1O | CON1CCC(C=O)CC1=O | -16.5 | -17.0 |
| CON1CCC(=CO)C=C1O | CON1CCC(C=O)CC1=O | -20.1 | -20.6 |
| CON1CCC(CN)C=C1O | CON1CCC(CN)CC1=O | -17.8 | -18.3 |
| CON1CCC(CO)C=C1O | CON1CCC(CO)CC1=O | -17.5 | -18.2 |
| CON1CCC(Cc2ccccc2)C=C1O | CON1CCC(Cc2ccccc2)CC1=O | -18.8 | -19.1 |
| CON1CCC(OC(C)=O)C=C1O | CON1CCC(OC(C)=O)CC1=O | -17.2 | -17.3 |
| C=C(O)OC1C=C(O)N(OC)CC1 | CON1CCC(OC(C)=O)CC1=O | -44.7 | -45.4 |
| C=C(O)OC1CCN(OC)C(=O)C1 | CON1CCC(OC(C)=O)CC1=O | -27.3 | -27.6 |
| CON1CCC(S(C)(=O)=O)C=C1O | CON1CCC(S(C)(=O)=O)CC1=O | -16.3 | -16.7 |
| CON1CCC(S)C=C1O | CON1CCC(S)CC1=O | -16.9 | -17.4 |